Calculated positions (Å), relaxed molecules. Atoms in the order of the SMILES, hydrogens last

CC(=O)C/C=C\OCc1ccco1

atom,x (Å),y (Å),z (Å)
C1,-1.943,-0.398,-0.682
C2,-2.084,-1.823,-0.215
O3,-3.162,-2.320,0.028
C4,-0.794,-2.609,-0.043
C5,-0.058,-2.128,1.173
C6,1.019,-1.346,1.133
O7,1.609,-0.993,-0.046
C8,2.297,0.255,-0.014
C9,1.376,1.409,-0.130
C10,1.006,2.198,-1.171
C11,0.020,3.102,-0.662
C12,-0.134,2.789,0.646
O13,0.686,1.761,0.993
H14,-1.524,-0.387,-1.689
H15,-1.243,0.140,-0.042
H16,-2.911,0.092,-0.678
H17,-1.058,-3.660,0.053
H18,-0.167,-2.470,-0.924
H19,-0.436,-2.406,2.147
H20,1.505,-0.978,2.030
H21,2.889,0.326,0.902
H22,2.969,0.248,-0.868
H23,1.387,2.139,-2.175
H24,-0.501,3.876,-1.198
H25,-0.751,3.183,1.432

Bonds of each atom but hydrogen, with their lengths:
C1: C2 1.506, H14 1.091, H15 1.090, H16 1.085
C2: C1 1.506, O3 1.212, C4 1.520
O3: C2 1.212
C4: C2 1.520, C5 1.501, H17 1.088, H18 1.090
C5: C4 1.501, C6 1.332, H19 1.081
C6: C5 1.332, O7 1.365, H20 1.085
O7: C6 1.365, C8 1.425
C8: O7 1.425, C9 1.481, H21 1.093, H22 1.087
C9: C8 1.481, C10 1.358, O13 1.364
C10: C9 1.358, C11 1.431, H23 1.075
C11: C10 1.431, C12 1.354, H24 1.076
C12: C11 1.354, O13 1.360, H25 1.074
O13: C9 1.364, C12 1.360

O[C@H](S)C[C@H]1CO1

atom,x (Å),y (Å),z (Å)
O1,-1.559,-0.388,-1.227
C2,-0.852,0.780,-0.930
S3,0.471,1.148,-2.149
C4,-0.229,0.737,0.464
C5,0.871,-0.280,0.580
C6,0.893,-1.259,1.664
O7,0.473,-1.646,0.351
H8,-1.020,-1.138,-0.947
H9,-1.571,1.592,-0.985
H10,-0.357,1.206,-3.195
H11,-1.030,0.490,1.162
H12,0.163,1.721,0.723
H13,1.813,-0.034,0.106
H14,0.104,-1.238,2.405
H15,1.833,-1.691,1.977

Bonds of each atom but hydrogen, with their lengths:
O1: C2 1.397, H8 0.965
C2: O1 1.397, S3 1.836, C4 1.527, H9 1.086
S3: C2 1.836, H10 1.335
C4: C2 1.527, C5 1.503, H11 1.091, H12 1.090
C5: C4 1.503, C6 1.461, O7 1.441, H13 1.083
C6: C5 1.461, O7 1.432, H14 1.083, H15 1.081
O7: C5 1.441, C6 1.432

C=C[C@H]1C=C1C(F)F

atom,x (Å),y (Å),z (Å)
C1,1.401,-0.297,-2.233
C2,0.348,-0.058,-1.451
C3,0.439,0.590,-0.125
C4,-0.723,1.397,0.414
C5,-0.537,0.246,0.969
C6,-0.952,-0.791,1.931
F7,0.059,-1.047,2.800
F8,-2.014,-0.365,2.655
H9,2.400,-0.020,-1.923
H10,1.291,-0.771,-3.196
H11,-0.647,-0.341,-1.778
H12,1.446,0.881,0.167
H13,-1.290,2.304,0.321
H14,-1.222,-1.729,1.448

Bonds of each atom but hydrogen, with their lengths:
C1: C2 1.333, H9 1.082, H10 1.079
C2: C1 1.333, C3 1.479, H11 1.085
C3: C2 1.479, C4 1.514, C5 1.506, H12 1.088
C4: C3 1.514, C5 1.291, H13 1.074
C5: C3 1.506, C4 1.291, C6 1.474
C6: C5 1.474, F7 1.358, F8 1.354, H14 1.089
F7: C6 1.358
F8: C6 1.354

CC(C)COC=O

atom,x (Å),y (Å),z (Å)
C1,-0.562,-1.623,0.196
C2,-0.196,-0.253,0.749
C3,0.926,-0.355,1.774
C4,0.235,0.688,-0.355
O5,-0.873,0.864,-1.257
C6,-0.632,1.666,-2.296
O7,0.406,2.225,-2.523
H8,-1.385,-1.557,-0.514
H9,-0.857,-2.297,1.000
H10,0.294,-2.067,-0.315
H11,-1.076,0.183,1.229
H12,1.184,0.620,2.187
H13,0.634,-1.005,2.598
H14,1.823,-0.778,1.320
H15,1.081,0.282,-0.912
H16,0.525,1.664,0.036
H17,-1.529,1.741,-2.917

Bonds of each atom but hydrogen, with their lengths:
C1: C2 1.522, H8 1.089, H9 1.090, H10 1.091
C2: C1 1.522, C3 1.523, C4 1.513, H11 1.093
C3: C2 1.523, H12 1.090, H13 1.089, H14 1.091
C4: C2 1.513, O5 1.440, H15 1.091, H16 1.091
O5: C4 1.440, C6 1.334
C6: O5 1.334, O7 1.201, H17 1.094
O7: C6 1.201

[N-]=[N+]=NCCc1ccccc1

atom,x (Å),y (Å),z (Å)
N1,-0.226,-0.853,2.865
N2,0.739,-0.539,2.356
N3,1.850,-0.305,1.874
C4,1.919,0.924,1.064
C5,1.633,0.651,-0.411
C6,0.235,0.147,-0.632
C7,-0.031,-1.220,-0.682
C8,-1.334,-1.686,-0.809
C9,-2.391,-0.787,-0.893
C10,-2.137,0.580,-0.852
C11,-0.833,1.041,-0.721
H12,1.227,1.675,1.452
H13,2.933,1.300,1.182
H14,2.358,-0.077,-0.777
H15,1.790,1.580,-0.962
H16,0.790,-1.923,-0.610
H17,-1.525,-2.750,-0.840
H18,-3.405,-1.148,-0.991
H19,-2.953,1.285,-0.923
H20,-0.639,2.106,-0.690

Bonds of each atom but hydrogen, with their lengths:
N1: N2 1.135
N2: N1 1.135, N3 1.233
N3: N2 1.233, C4 1.474
C4: N3 1.474, C5 1.527, H12 1.092, H13 1.088
C5: C4 1.527, C6 1.502, H14 1.091, H15 1.091
C6: C5 1.502, C7 1.394, C11 1.396
C7: C6 1.394, C8 1.390, H16 1.083
C8: C7 1.390, C9 1.390, H17 1.081
C9: C8 1.390, C10 1.391, H18 1.081
C10: C9 1.391, C11 1.389, H19 1.081
C11: C6 1.396, C10 1.389, H20 1.083

COCCC(C(=O)O)C(=O)O

atom,x (Å),y (Å),z (Å)
C1,-0.921,-2.908,-0.235
O2,-0.722,-1.519,-0.420
C3,0.638,-1.179,-0.647
C4,0.753,0.321,-0.781
C5,0.279,1.091,0.472
C6,1.345,2.123,0.887
O7,2.502,1.795,0.905
O8,0.942,3.328,1.250
C9,-1.148,1.613,0.336
O10,-1.469,2.759,0.570
O11,-2.059,0.737,-0.044
H12,-0.624,-3.457,-1.130
H13,-0.342,-3.269,0.618
H14,-1.979,-3.063,-0.048
H15,0.990,-1.674,-1.557
H16,1.243,-1.530,0.194
H17,0.202,0.656,-1.661
H18,1.805,0.554,-0.932
H19,0.253,0.388,1.312
H20,-0.027,3.388,1.087
H21,-1.661,-0.151,-0.175

Bonds of each atom but hydrogen, with their lengths:
C1: O2 1.415, H12 1.091, H13 1.092, H14 1.086
O2: C1 1.415, C3 1.420
C3: O2 1.420, C4 1.510, H15 1.094, H16 1.094
C4: C3 1.510, C5 1.545, H17 1.091, H18 1.088
C5: C4 1.545, C6 1.541, C9 1.526, H19 1.096
C6: C5 1.541, O7 1.203, O8 1.321
O7: C6 1.203
O8: C6 1.321, H20 0.984
C9: C5 1.526, O10 1.213, O11 1.320
O10: C9 1.213
O11: C9 1.320, H21 0.982

C#C[C@H]1O[C@@H]1CC#N

atom,x (Å),y (Å),z (Å)
C1,-1.313,1.750,2.384
C2,-1.117,0.922,1.530
C3,-0.875,-0.081,0.525
O4,-1.454,0.149,-0.772
C5,-0.042,0.208,-0.646
C6,0.703,-0.897,-1.351
C7,2.076,-1.009,-0.859
N8,3.155,-1.077,-0.453
H9,-1.485,2.483,3.132
H10,-0.942,-1.109,0.860
H11,0.381,1.203,-0.730
H12,0.726,-0.702,-2.422
H13,0.185,-1.842,-1.197

Bonds of each atom but hydrogen, with their lengths:
C1: C2 1.206, H9 1.061
C2: C1 1.206, C3 1.440
C3: C2 1.440, O4 1.439, C5 1.466, H10 1.083
O4: C3 1.439, C5 1.419
C5: C3 1.466, O4 1.419, C6 1.508, H11 1.084
C6: C5 1.508, C7 1.463, H12 1.089, H13 1.089
C7: C6 1.463, N8 1.155
N8: C7 1.155

CS(=O)(=O)CC(=O)C[C@H](O)C(N)=O

atom,x (Å),y (Å),z (Å)
C1,-3.275,-0.799,0.916
S2,-1.813,-1.252,1.794
O3,-2.010,-2.548,2.366
O4,-1.424,-0.145,2.620
C5,-0.587,-1.403,0.505
C6,-0.243,-0.046,-0.059
O7,-0.811,0.359,-1.058
C8,0.794,0.799,0.637
C9,1.745,1.396,-0.393
O10,1.147,2.389,-1.201
C11,2.345,0.265,-1.237
N12,2.837,0.662,-2.425
O13,2.380,-0.884,-0.826
H14,-3.572,-1.624,0.273
H15,-4.028,-0.619,1.679
H16,-3.087,0.103,0.341
H17,-0.988,-2.051,-0.271
H18,0.272,-1.869,0.985
H19,0.281,1.603,1.163
H20,1.342,0.210,1.366
H21,2.572,1.884,0.127
H22,0.303,2.019,-1.494
H23,3.195,-0.032,-3.055
H24,2.624,1.586,-2.754

Bonds of each atom but hydrogen, with their lengths:
C1: S2 1.765, H14 1.087, H15 1.087, H16 1.086
S2: C1 1.765, O3 1.430, O4 1.435, C5 1.785
O3: S2 1.430
O4: S2 1.435
C5: S2 1.785, C6 1.509, H17 1.088, H18 1.089
C6: C5 1.509, O7 1.218, C8 1.508
O7: C6 1.218
C8: C6 1.508, C9 1.524, H19 1.089, H20 1.086
C9: C8 1.524, O10 1.413, C11 1.533, H21 1.092
O10: C9 1.413, H22 0.967
C11: C9 1.533, N12 1.346, O13 1.221
N12: C11 1.346, H23 1.003, H24 1.004
O13: C11 1.221